## Isomers (computed, isolated molecules, 298.15 K)

### C8H7F3O (±0.9 kJ/mol)

{"isomer": "C#CC/C=C\\C(=O)CC(F)(F)F", "relative_enthalpy_kj_per_mol": 8}
{"isomer": "C#CC/C=C/C(=O)CC(F)(F)F", "relative_enthalpy_kj_per_mol": 0}

### C10H22Si (±0.9 kJ/mol)

{"isomer": "CC[C@H]1CC[C@@H]([Si](C)(C)C)C1", "relative_enthalpy_kj_per_mol": 0}
{"isomer": "CC[C@H]1CC[C@H]([Si](C)(C)C)C1", "relative_enthalpy_kj_per_mol": 0}

### C15H20BN3O5 (±1.4 kJ/mol)

{"isomer": "COC(=O)C[C@H](C)OB(O)[C@]1(Cn2ccnc2)Cc2occc2N1", "relative_enthalpy_kj_per_mol": 9}
{"isomer": "COC(=O)C[C@H](C)OB(O)[C@@]1(Cn2ccnc2)Cc2occc2N1", "relative_enthalpy_kj_per_mol": 0}

### C12H10F2S (±3 kJ/mol)

{"isomer": "Cc1ccc(-c2ccc(C(F)F)s2)cc1", "relative_enthalpy_kj_per_mol": 19}
{"isomer": "CSc1cccc2cc(C(F)F)ccc12", "relative_enthalpy_kj_per_mol": 0}
{"isomer": "FC(F)c1cccc(Cc2cccs2)c1", "relative_enthalpy_kj_per_mol": 35}
{"isomer": "FC(F)Cc1cccc(-c2cccs2)c1", "relative_enthalpy_kj_per_mol": 12}